Effects of one substituent, calculated (gas phase, 298.15 K, machine-learned potential, ±3 kJ/mol)

Bond dissociation enthalpy

substituent,molecule,product,bond dissociation enthalpy (kJ/mol)
ethynyl,C#CC(O)C(=O)CC#CC,C#CC(O)C(=O)[CH]C#CC + [H],345
fluoro,CC#CCC(=O)C(O)F,CC#C[CH]C(=O)C(O)F + [H],343
4-methylphenyl,CC#CCC(=O)C(O)c1ccc(C)cc1,CC#C[CH]C(=O)C(O)c1ccc(C)cc1 + [H],352
phenyl,CC#CCC(=O)C(O)c1ccccc1,CC#C[CH]C(=O)C(O)c1ccccc1 + [H],348
hydroxy,CC#CCC(=O)C(O)O,CC#C[CH]C(=O)C(O)O + [H],349
H,CC#CCC(=O)CO,CC#C[CH]C(=O)CO + [H],345
nitro,CC#CCC(=O)C(O)[N+](=O)[O-],CC#C[CH]C(=O)C(O)[N+](=O)[O-] + [H],344

substituent,molecule,product,bond dissociation enthalpy (kJ/mol)
trifluoromethyl,C=Cc1cccc(S(=O)(=O)NCC(F)(F)F)c1,C=Cc1cccc(S(=O)(=O)[N]CC(F)(F)F)c1 + [H],426
methylthio,C=Cc1cccc(S(=O)(=O)NCSC)c1,C=Cc1cccc(S(=O)(=O)[N]CSC)c1 + [H],431
chloro,C=Cc1cccc(S(=O)(=O)NCCl)c1,C=Cc1cccc(S(=O)(=O)[N]CCl)c1 + [H],440
carboxy,C=Cc1cccc(S(=O)(=O)NCC(=O)O)c1,C=Cc1cccc(S(=O)(=O)[N]CC(=O)O)c1 + [H],439
bromo,C=Cc1cccc(S(=O)(=O)NCBr)c1,C=Cc1cccc(S(=O)(=O)[N]CBr)c1 + [H],442
methylsulfonyl,C=Cc1cccc(S(=O)(=O)NCS(C)(=O)=O)c1,C=Cc1cccc(S(=O)(=O)[N]CS(C)(=O)=O)c1 + [H],438
fluoro,C=Cc1cccc(S(=O)(=O)NCF)c1,C=Cc1cccc(S(=O)(=O)[N]CF)c1 + [H],440
cyano,C=Cc1cccc(S(=O)(=O)NCC#N)c1,C=Cc1cccc(S(=O)(=O)[N]CC#N)c1 + [H],431
hydroxy,C=Cc1cccc(S(=O)(=O)NCO)c1,C=Cc1cccc(S(=O)(=O)[N]CO)c1 + [H],446
methyl,C=Cc1cccc(S(=O)(=O)NCC)c1,C=Cc1cccc(S(=O)(=O)[N]CC)c1 + [H],430
isopropyl,C=Cc1cccc(S(=O)(=O)NCC(C)C)c1,C=Cc1cccc(S(=O)(=O)[N]CC(C)C)c1 + [H],428
acetamido,C=Cc1cccc(S(=O)(=O)NCNC(C)=O)c1,C=Cc1cccc(S(=O)(=O)[N]CNC(C)=O)c1 + [H],447

Proton affinity

substituent,molecule,product,proton affinity (kJ/mol)
4-cyanophenyl,CC#CN(C(=O)O)c1ccc(C#N)cc1,CC#CN(C(=O)[OH2+])c1ccc(C#N)cc1,712
cyanomethyl,CC#CN(CC#N)C(=O)O,CC#CN(CC#N)C(=O)[OH2+],695
dihydroxyboryl,CC#CN(B(O)O)C(=O)O,CC#CN(B(O)O)C(=O)[OH2+],745
4-chlorophenyl,CC#CN(C(=O)O)c1ccc(Cl)cc1,CC#CN(C(=O)[OH2+])c1ccc(Cl)cc1,732
H,CC#CNC(=O)O,CC#CNC(=O)[OH2+],712
trifluoromethyl,CC#CN(C(=O)O)C(F)(F)F,CC#CN(C(=O)[OH2+])C(F)(F)F,684